# Computed tautomeric equilibria (gas phase, 298.15 K, ±1.5 to 3 kJ/mol)

tautomer A,tautomer B,ΔH (A to B) (kJ/mol),ΔG (A to B) (kJ/mol)
CC(=O)OC(=O)CC(=O)CCCO,CC(=O)OC(O)=CC(=O)CCCO,24,24
C=C(O)OC(=O)C=C(O)CCCO,CC(=O)OC(O)=CC(=O)CCCO,-57,-57
CC(=O)OC(=O)C=C(O)CCCO,CC(=O)OC(O)=CC(=O)CCCO,20,22
S=c1cc(Br)cc[nH]1,Sc1cc(Br)ccn1,-7,-9
CC#CN1C(=O)CC(O)=NC1=O,CC#CN1C(=O)CC(=O)NC1=O,-55,-56
CC#Cn1c(O)cc(=O)nc1O,CC#CN1C(=O)CC(=O)NC1=O,-109,-113
CC#Cn1c(=O)cc(O)[nH]c1=O,CC#CN1C(=O)CC(=O)NC1=O,-37,-40
CC#Cn1c(O)nc(O)cc1=O,CC#CN1C(=O)CC(=O)NC1=O,-61,-65
C=CC(OCC=O)c1ccc(C(F)(F)F)cc1,C=CC(OC=CO)c1ccc(C(F)(F)F)cc1,20,19
C=C(O)CCc1cccc(Cc2ccccc2)c1,CC(=O)CCc1cccc(Cc2ccccc2)c1,-45,-48
CC(O)=CCc1cccc(Cc2ccccc2)c1,CC(=O)CCc1cccc(Cc2ccccc2)c1,-50,-50
C=C(O)OC=COC,COC=COC(C)=O,-112,-112